Distorted molecules, calculated positions (Å) and forces (meV/Å, ±9). Atoms in the order of the SMILES, hydrogens last

## [SiH3]CSCC1CC1

Energy above the relaxed shape: 2710 meV

atom,x (Å),y (Å),z (Å),Fx (meV/Å),Fy (meV/Å),Fz (meV/Å)
Si1,2.504,-2.189,0.970,-2379,-235,1349
C2,1.264,-0.776,0.539,1446,-3317,-2566
S3,0.566,-1.244,-1.077,-272,-684,-35
C4,-0.473,0.221,-1.507,5870,16,5152
C5,-1.451,0.423,-0.541,-3835,4705,2319
C6,-1.314,1.415,0.557,-3742,-1435,47
C7,-2.296,1.948,-0.583,8763,-3094,947
H8,3.066,-1.895,2.296,222,126,22
H9,3.517,-2.404,0.011,844,-9,-930
H10,1.664,-3.431,1.160,470,355,-207
H11,1.891,0.007,0.371,1480,2737,-239
H12,0.565,-0.614,1.253,-2061,441,2163
H13,0.335,0.963,-1.428,-618,493,-273
H14,-0.746,0.157,-2.411,-2096,-844,-6751
H15,-2.159,-0.259,-0.255,-1393,-2183,-136
H16,-1.821,1.222,1.502,113,-397,-213
H17,-0.364,1.713,0.738,2614,1891,65
H18,-3.255,1.934,-0.379,-4303,449,629
H19,-1.580,2.620,-0.999,-1122,987,-1345

Bond to hydrogen, length, relaxed length, force on H away from its neighbour:
Si1–H8 1.470 1.476 130
Si1–H9 1.411 1.474 1239
Si1–H10 1.511 1.475 -579
C2–H11 1.017 1.093 3059
C2–H12 1.012 1.090 3019
C4–H13 1.100 1.093 -141
C4–H14 0.946 1.091 7110
C5–H15 1.024 1.081 2380
C6–H16 1.090 1.080 -167
C6–H17 1.012 1.080 3022
C7–H18 0.981 1.079 4333
C7–H19 1.066 1.080 393

## [SiH3]c1ccc([SiH3])cc1

Energy above the relaxed shape: 201 meV

atom,x (Å),y (Å),z (Å),Fx (meV/Å),Fy (meV/Å),Fz (meV/Å)
Si1,-1.508,-1.614,-2.409,113,162,-20
C2,-0.630,-0.721,-1.005,-855,-580,-824
C3,-1.289,-0.526,0.196,1937,986,570
C4,-0.613,0.190,1.208,-687,95,990
C5,0.675,0.730,1.038,-894,-530,-435
Si6,1.516,1.625,2.454,395,-347,-876
C7,1.253,0.525,-0.242,1151,1324,2510
C8,0.646,-0.190,-1.197,-1110,-654,-787
H9,-2.440,-2.625,-1.879,0,-26,77
H10,-0.504,-2.260,-3.273,33,-47,-9
H11,-2.293,-0.686,-3.260,83,-11,130
H12,-2.249,-0.913,0.377,-1056,-398,172
H13,-1.147,0.334,2.181,551,-122,-881
H14,2.415,2.628,1.862,109,97,45
H15,2.301,0.705,3.283,110,-136,66
H16,0.541,2.261,3.293,-587,346,422
H17,2.230,0.956,-0.388,245,0,-325
H18,1.122,-0.325,-2.132,462,-160,-826

Bond to hydrogen, length, relaxed length, force on H away from its neighbour:
Si1–H9 1.474 1.476 46
Si1–H10 1.474 1.476 48
Si1–H11 1.484 1.477 -125
C3–H12 1.051 1.083 1141
C4–H13 1.119 1.083 -1045
Si6–H14 1.471 1.476 115
Si6–H15 1.466 1.476 182
Si6–H16 1.435 1.476 799
C7–H17 1.078 1.083 266
C8–H18 1.058 1.083 958

## C=C[C@H](N/C=C/F)c1ccc(Cl)cc1

Energy above the relaxed shape: 412 meV

atom,x (Å),y (Å),z (Å),Fx (meV/Å),Fy (meV/Å),Fz (meV/Å)
C1,2.190,-2.577,-0.174,-1497,594,829
C2,1.089,-2.032,0.351,643,1265,-540
C3,0.870,-0.535,0.447,1467,571,-29
N4,0.785,-0.134,1.856,-58,-2130,-329
C5,0.951,1.164,2.226,-78,1342,-1333
C6,0.925,2.198,1.364,478,1434,2903
F7,1.073,3.488,1.954,-275,-1696,-991
C8,-0.318,-0.083,-0.352,-729,221,-716
C9,-0.178,0.216,-1.724,-955,-258,1183
C10,-1.289,0.566,-2.489,-85,-37,159
C11,-2.528,0.619,-1.886,-1419,-93,1762
Cl12,-3.970,1.069,-2.796,657,-160,159
C13,-2.727,0.335,-0.486,2393,221,-1832
C14,-1.585,0.003,0.252,-85,-288,-242
H15,2.247,-3.620,-0.219,300,-1361,-217
H16,2.988,-1.990,-0.521,908,627,-377
H17,0.260,-2.606,0.657,-748,-851,413
H18,1.772,-0.048,-0.018,-529,-255,327
H19,1.283,-0.797,2.441,-201,301,-87
H20,1.039,1.341,3.273,174,215,502
H21,0.750,2.235,0.333,-108,42,-1058
H22,0.770,0.136,-2.187,810,-1,-339
H23,-1.208,0.794,-3.538,93,14,-122
H24,-3.665,0.418,-0.020,-1034,55,249
H25,-1.646,-0.254,1.311,-124,229,-273

Bond to hydrogen, length, relaxed length, force on H away from its neighbour:
C1–H15 1.046 1.080 1383
C1–H16 1.050 1.082 1166
C2–H17 1.054 1.085 1172
C3–H18 1.126 1.099 -669
N4–H19 1.015 1.007 -345
C5–H20 1.065 1.081 543
C6–H21 1.046 1.078 1062
C9–H22 1.058 1.083 874
C10–H23 1.077 1.080 129
C13–H24 1.051 1.079 1038
C14–H25 1.091 1.081 -312

## C[S@](=O)[C@H](Br)CCC(C)(C)C

Energy above the relaxed shape: 565 meV

atom,x (Å),y (Å),z (Å),Fx (meV/Å),Fy (meV/Å),Fz (meV/Å)
C1,-3.569,1.993,2.203,9,-12,-7
S2,-1.967,1.233,2.491,-3,11,12
O3,-0.997,2.352,2.566,3,-8,-5
C4,-1.745,0.530,0.819,-2,-8,-16
Br5,-3.003,-0.939,0.621,2,1,-7
C6,-0.311,0.075,0.654,76,-11,-5
C7,0.009,-0.327,-0.780,107,-119,-458
C8,1.458,-0.769,-1.031,1000,-408,-580
C9,1.716,-1.127,-2.546,-8974,2803,1553
C10,1.785,-2.025,-0.224,-11,52,117
C11,2.441,0.344,-0.669,-3,17,114
H12,-4.316,1.233,1.990,-4,-4,1
H13,-3.816,2.522,3.120,-1,3,5
H14,-3.467,2.699,1.381,2,5,-3
H15,-2.026,1.290,0.090,-1,3,-3
H16,0.310,0.919,0.963,-8,-7,1
H17,-0.123,-0.747,1.347,6,1,-2
H18,-0.210,0.522,-1.437,-19,6,-4
H19,-0.656,-1.140,-1.084,-18,6,-6
H20,1.377,-0.208,-3.126,878,-1005,362
H21,0.905,-1.882,-2.810,1308,490,86
H22,2.608,-1.416,-2.751,5655,-1823,-1236
H23,1.757,-1.837,0.849,7,-28,29
H24,1.080,-2.826,-0.450,-3,-6,-5
H25,2.788,-2.380,-0.469,-12,2,19
H26,2.201,1.266,-1.202,-3,-4,-5
H27,2.436,0.557,0.399,15,33,23
H28,3.456,0.052,-0.942,-8,12,17

Bond to hydrogen, length, relaxed length, force on H away from its neighbour:
C1–H12 1.087 1.087 5
C1–H13 1.087 1.087 6
C1–H14 1.088 1.088 6
C4–H15 1.090 1.090 4
C6–H16 1.092 1.092 -10
C6–H17 1.091 1.091 -1
C7–H18 1.096 1.096 11
C7–H19 1.093 1.093 8
C9–H20 1.138 1.091 -1257
C9–H21 1.139 1.091 -1276
C9–H22 0.960 1.091 6068
C10–H23 1.090 1.090 24
C10–H24 1.091 1.091 7
C10–H25 1.092 1.092 -16
C11–H26 1.092 1.092 0
C11–H27 1.089 1.089 29
C11–H28 1.091 1.091 -15

## COC/C=C\CC=O

Energy above the relaxed shape: 1090 meV

atom,x (Å),y (Å),z (Å),Fx (meV/Å),Fy (meV/Å),Fz (meV/Å)
C1,1.215,1.682,-0.907,134,-1555,-59
O2,0.232,1.507,0.074,-527,534,705
C3,0.693,0.788,1.216,132,-1241,-1484
C4,0.895,-0.694,0.794,-1398,-1523,896
C5,-0.167,-1.550,0.447,3334,3265,929
C6,-1.562,-1.145,0.199,-534,738,3272
C7,-1.692,-0.750,-1.179,-5057,-5459,-4273
O8,-2.454,-1.471,-1.969,2939,3077,2788
H9,1.417,0.673,-1.389,445,1102,586
H10,2.078,2.158,-0.430,245,-240,-521
H11,0.798,2.292,-1.679,-171,588,-294
H12,1.647,1.192,1.600,-465,7,-77
H13,-0.117,0.889,1.936,202,-60,198
H14,1.907,-1.148,0.982,-1177,474,-461
H15,0.103,-2.525,0.211,318,-1713,-357
H16,-2.231,-1.982,0.593,477,1353,-1161
H17,-1.739,-0.192,0.789,-28,-1030,-317
H18,-1.152,0.017,-1.623,1130,1685,-370

Bond to hydrogen, length, relaxed length, force on H away from its neighbour:
C1–H9 1.136 1.093 -1148
C1–H10 1.095 1.094 -138
C1–H11 1.069 1.087 615
C3–H12 1.105 1.094 -426
C3–H13 1.088 1.090 -25
C4–H14 1.125 1.082 -1327
C5–H15 1.039 1.083 1771
C6–H16 1.142 1.090 -1672
C6–H17 1.135 1.091 -1025
C7–H18 1.038 1.102 1992

## C#CCc1ccc(C=C)[nH]1

Energy above the relaxed shape: 3247 meV

atom,x (Å),y (Å),z (Å),Fx (meV/Å),Fy (meV/Å),Fz (meV/Å)
C1,0.578,-0.852,-3.314,-302,3368,1751
C2,0.424,0.236,-2.727,-1211,-3530,-2411
C3,-0.185,1.398,-2.050,825,-7388,1644
C4,-0.092,1.115,-0.652,99,735,6838
C5,-0.057,2.014,0.454,1264,4411,-3180
C6,0.045,1.352,1.616,-1241,-56,7519
C7,-0.113,0.017,1.437,75,-2988,-1612
C8,-0.198,-1.219,2.322,820,670,-1626
C9,-0.205,-2.519,1.878,-142,6120,569
N10,-0.127,-0.095,0.052,-473,-3472,-4235
H11,0.809,-1.695,-3.894,259,-507,-225
H12,0.395,2.067,-2.348,4879,6632,-1668
H13,-1.102,1.654,-2.286,-4606,559,-1773
H14,0.131,3.165,0.441,-665,-2285,-460
H15,-0.053,1.703,2.812,573,-312,-3684
H16,-0.089,-0.949,3.371,-176,-421,-118
H17,-0.282,-2.786,0.911,-166,-505,-3253
H18,-0.180,-3.257,2.513,98,-3739,3541
H19,-0.158,-1.024,-0.577,92,2706,2384

Bond to hydrogen, length, relaxed length, force on H away from its neighbour:
C1–H11 1.049 1.063 589
C3–H12 0.934 1.090 8310
C3–H13 0.981 1.093 4879
C5–H14 1.166 1.076 -2357
C6–H15 1.250 1.078 -3657
C8–H16 1.089 1.083 -236
C9–H17 1.006 1.082 3273
C9–H18 0.974 1.080 5145
N10–H19 1.122 1.004 -3578

## C[Si](C)(C)CSCCCO

Energy above the relaxed shape: 1303 meV

atom,x (Å),y (Å),z (Å),Fx (meV/Å),Fy (meV/Å),Fz (meV/Å)
C1,1.918,-2.280,-1.214,1062,-478,1412
Si2,1.019,-0.697,-1.533,-1367,-881,1440
C3,-0.666,-1.038,-2.235,709,-1881,1165
C4,1.889,0.368,-2.645,3537,2747,-570
C5,0.738,0.191,0.121,1612,-1449,875
S6,-0.189,-0.897,1.308,142,1516,-327
C7,-0.391,0.320,2.703,2829,-306,-307
C8,-1.065,1.678,2.508,412,-3492,-2009
C9,-2.439,1.369,1.938,-2674,3260,4001
O10,-2.475,1.134,0.619,-68,-422,-2464
H11,1.381,-2.954,-0.517,129,535,-141
H12,2.948,-2.124,-0.765,-1137,-13,-426
H13,2.075,-2.891,-2.079,82,-173,-834
H14,-1.245,-0.190,-2.358,-1130,1850,-272
H15,-0.629,-1.571,-3.153,178,-340,-1006
H16,-1.208,-1.712,-1.561,34,163,69
H17,1.418,1.361,-2.787,-81,-584,-3
H18,2.977,0.689,-2.241,-2230,-954,-826
H19,2.045,-0.073,-3.635,-12,59,146
H20,0.207,1.097,-0.028,-589,853,-98
H21,1.748,0.419,0.590,-1135,-150,-455
H22,-0.848,-0.307,3.428,-775,-220,827
H23,0.658,0.482,3.070,-758,-165,-265
H24,-0.478,2.218,1.756,-311,352,436
H25,-1.030,2.076,3.477,-357,1188,1093
H26,-3.094,0.647,2.541,1398,399,-549
H27,-3.003,2.378,2.211,500,-1708,-1260
H28,-2.145,0.244,0.419,1,293,347

Bond to hydrogen, length, relaxed length, force on H away from its neighbour:
C1–H11 1.108 1.091 -477
C1–H12 1.134 1.091 -1203
C1–H13 1.071 1.091 785
C3–H14 1.034 1.091 2182
C3–H15 1.062 1.091 1046
C3–H16 1.097 1.091 -75
C4–H17 1.108 1.089 -488
C4–H18 1.204 1.092 -2546
C4–H19 1.095 1.091 -157
C5–H20 1.061 1.093 1037
C5–H21 1.137 1.092 -1226
C7–H22 1.062 1.091 1028
C7–H23 1.123 1.091 -818
C8–H24 1.096 1.091 -292
C8–H25 1.048 1.094 1450
C9–H26 1.146 1.096 -1339
C9–H27 1.188 1.089 -1978
O10–H28 0.970 0.964 -340

## CC(=O)O[C@H](CF)C(=O)O

Energy above the relaxed shape: 2523 meV

atom,x (Å),y (Å),z (Å),Fx (meV/Å),Fy (meV/Å),Fz (meV/Å)
C1,2.138,1.470,-1.209,-237,-512,-540
C2,0.946,0.567,-1.172,-2619,-4650,-4252
O3,0.515,-0.447,-2.278,2416,6030,6692
O4,0.244,0.743,-0.023,760,-625,-1932
C5,-0.827,-0.163,0.151,-442,-293,115
C6,-1.721,0.364,1.246,69,34,36
F7,-1.075,0.291,2.464,11,14,2
C8,-0.282,-1.539,0.498,119,-105,-30
O9,0.872,-1.807,0.662,-51,58,26
O10,-1.292,-2.422,0.603,4,113,-5
H11,2.679,1.312,-2.133,34,21,-20
H12,1.817,2.507,-1.131,-97,-18,-9
H13,2.775,1.251,-0.354,-40,-88,22
H14,-1.406,-0.255,-0.769,99,28,-64
H15,-2.625,-0.237,1.304,-16,-14,-30
H16,-1.966,1.406,1.053,-21,12,0
H17,-0.894,-3.271,0.833,9,-5,-11

Bond to hydrogen, length, relaxed length, force on H away from its neighbour:
C1–H11 1.082 1.082 31
C1–H12 1.088 1.088 11
C1–H13 1.088 1.088 12
C5–H14 1.091 1.091 -1
C6–H15 1.087 1.087 19
C6–H16 1.088 1.088 16
O10–H17 0.965 0.965 5